## Calculated geometry (isolated molecules, Å, at the energy minimum)

41
C12H24N4Si
H 1.871 3.577 -1.418
H -2.311 1.209 -3.512
C 1.690 2.564 -1.063
H 0.502 -2.617 4.037
H 1.048 0.027 2.752
C 1.244 -2.618 2.033
H -1.660 -2.033 -2.438
H -1.159 2.415 -0.716
H -0.278 -1.064 -2.928
N 0.831 -3.332 1.008
C -2.751 -0.345 0.157
C 0.962 0.033 0.602
H 0.178 2.484 -2.666
H -3.221 0.523 0.623
H 2.904 -1.664 2.935
C -0.532 1.519 -0.830
H -2.137 -0.840 0.911
H -3.610 0.153 -2.965
Si -1.740 0.160 -1.336
C -0.900 -1.339 -2.075
H -0.424 1.481 1.349
H -3.543 -1.040 -0.127
H 2.629 2.021 -1.168
N 0.479 -2.946 3.088
C 0.247 1.378 0.492
H 1.653 -0.097 -0.237
C -2.875 0.888 -2.634
H 2.050 2.499 1.108
H 2.955 -1.783 1.180
C 2.304 -1.576 2.029
C 1.719 -0.163 1.908
H 2.537 0.553 1.993
C 1.222 2.559 0.403
N -0.417 -3.879 2.715
H -0.278 -1.882 -1.363
H 0.953 0.952 -2.329
H 0.226 -0.767 0.508
C 0.565 1.859 -1.862
H 0.677 3.479 0.621
N -0.195 -4.100 1.467
H -3.417 1.754 -2.251

Structure: C[Si](C)(C)[C@@H]1CCC[C@@H]1CCCc1nnn[nH]1

23
C8H11ClO3
O -0.784 -0.118 -0.857
H 2.434 1.180 1.378
H -1.278 0.294 1.642
H 1.875 0.294 -0.964
Cl 0.562 2.324 0.576
O 0.267 -0.170 -2.844
H 0.363 -2.270 1.373
C -1.718 1.170 -2.575
H -2.692 0.743 -2.348
O 1.245 0.362 3.400
H 0.454 -1.753 -1.014
C -0.633 0.229 -2.150
H 2.292 -0.911 0.243
H -0.937 -0.836 2.966
C 1.532 -0.181 -0.048
C 1.447 0.841 1.079
C 0.245 -0.958 -0.300
H -1.270 -2.033 0.765
C 0.739 0.280 2.306
H -1.629 1.371 -3.636
H -1.620 2.094 -2.009
C -0.560 -0.429 2.032
C -0.333 -1.524 0.984

Structure: CC(=O)O[C@@H]1CCC(=O)[C@H](Cl)C1